# Computed tautomeric equilibria (isolated molecules, 298.15 K, ±0.3 to 0.7 kcal/mol)

tautomer A: tautomer B | ΔH (A to B) (kcal/mol) | ΔG (A to B) (kcal/mol) | B at equilibrium (%)
O=NCCn1ncnc1Sc1ncc(NO)o1: ON=CCn1ncnc1Sc1ncc(NO)o1 | -13.3 | -13.6 | >99
COCC=C(S)CF: COCCC(=S)CF | -0.1 | 0.8 | 21
COCCC(S)=CF: COCCC(=S)CF | 0.8 | 1.4 | 9
CC#CC1CCC=CC1C=C(O)O: CC#CC1CCC=CC1CC(=O)O | -23.6 | -24.1 | >99
CN(CS)C(O)=CCc1ccccc1: CN(CS)C(=O)CCc1ccccc1 | -22.0 | -22.6 | >99
C=C(O)S(C)(=O)=O: CC(=O)S(C)(=O)=O | -9.8 | -10.9 | >99
C=CC(=CO)OC(=C)O: C=CC(C=O)OC(C)=O | -28.9 | -30.1 | >99
C=CC(C=O)OC(=C)O: C=CC(C=O)OC(C)=O | -26.7 | -27.4 | >99
C=CC(=CO)OC(C)=O: C=CC(C=O)OC(C)=O | -5.5 | -6.6 | >99